Heats of reaction, calculated (isolated molecules, 298.15 K, from a machine-learned potential, ±0.7 kcal/mol)

reaction: type | ΔH (kcal/mol) | ΔG (kcal/mol)
CS(=O)(=O)N1CCN(C2CC2)CC1 + chlorine, ClCl = CS(=O)(=O)N1CCN(C2CC2)C(Cl)C1 + hydrogen chloride, Cl: chlorination of a saturated carbon | -33.2 | -32.5
CS(=O)(=O)N1CCN(C2CC2)CC1 + hydrogen, [H][H] = CC(C)N1CCN(S(C)(=O)=O)CC1: opening of the three-membered ring with hydrogen | -35.2 | -27.3
CS(=O)(=O)N1CCN(C2CC2)CC1 + chlorine, ClCl = CS(=O)(=O)N1CCN(C2(Cl)CC2)CC1 + hydrogen chloride, Cl: chlorination of a saturated carbon | -30.8 | -29.8
CS(=O)(=O)N1CCN(C2CC2)CC1 + hydrogen, [H][H] = CCCN1CCN(S(C)(=O)=O)CC1: opening of the three-membered ring with hydrogen | -34.3 | -26.5
CC(C)COC(=O)C(C)N + methane, C = isobutane, CC(C)C + COC(=O)C(C)N: exchange of groups with methane | 5.7 | 4.0
CC(C)COC(=O)C(C)N + chlorine, ClCl = CC(C)COC(=O)C(C)(N)Cl + hydrogen chloride, Cl: chlorination of a saturated carbon | -33.4 | -32.0
CC(C)COC(=O)C(C)N + chlorine, ClCl = CC(CCl)COC(=O)C(C)N + hydrogen chloride, Cl: chlorination of a saturated carbon | -27.7 | -27.2
CC(C)COC(=O)C(C)N + water, O = CC(C)CO + alanine, CC(N)C(=O)O: hydrolysis of the C(=O)-O bond | 5.1 | 3.4
O=[N+]([O-])c1ccnc([N+](=O)[O-])c1 + chlorine, ClCl = O=[N+]([O-])c1ccnc([N+](=O)[O-])c1Cl + hydrogen chloride, Cl: chlorination of the aromatic ring | -17.2 | -17.0
O=[N+]([O-])c1ccnc([N+](=O)[O-])c1 + nitric acid, O[N+](=O)[O-] = O=[N+]([O-])c1cc([N+](=O)[O-])c([N+](=O)[O-])cn1 + water, O: nitration of the aromatic ring with nitric acid | -15.1 | -13.8
O=[N+]([O-])c1ccnc([N+](=O)[O-])c1 + 3 hydrogen, [H][H] = Nc1ccnc([N+](=O)[O-])c1 + 2 water, O: reduction of the nitro group with hydrogen | -118.4 | -115.1
O=[N+]([O-])c1ccnc([N+](=O)[O-])c1 + chlorine, ClCl = O=[N+]([O-])c1cc(Cl)nc([N+](=O)[O-])c1 + hydrogen chloride, Cl: chlorination of the aromatic ring | -27.9 | -27.4
CON1CCN(F)CC1 + chlorine, ClCl = CON1CCN(F)C(Cl)C1 + hydrogen chloride, Cl: chlorination of a saturated carbon | -29.4 | -28.7
CON1CCN(F)CC1 + chlorine, ClCl = CON1CCN(F)CC1Cl + hydrogen chloride, Cl: chlorination of a saturated carbon | -29.3 | -28.2